Distorted molecules: calculated positions (Å) and forces (kcal/mol/Å, ±0.2); atoms in the order of the SMILES, hydrogens last

CCC[C@@](N)(O)CC#N

Energy above the relaxed shape: 6.2 kcal/mol

C1: at (-1.211, -1.147, 2.567); force (-27.7, -20.6, -4.6)
C2: at (-0.158, -0.878, 1.543); force (30.9, 4.1, -16.7)
C3: at (-0.661, -0.014, 0.378); force (-8.0, -5.8, 18.1)
C4: at (0.331, 0.223, -0.715); force (33.9, 34.4, 2.7)
N5: at (1.553, 0.889, -0.188); force (-13.8, 12.0, -35.4)
O6: at (0.577, -1.007, -1.291); force (23.4, -27.0, -31.7)
C7: at (-0.277, 1.180, -1.748); force (16.7, -24.4, -29.1)
C8: at (0.645, 1.408, -2.880); force (-32.2, -13.7, 38.5)
N9: at (1.433, 1.472, -3.704); force (28.5, 4.9, -31.0)
H10: at (-2.061, -1.714, 2.082); force (15.7, 17.0, 12.9)
H11: at (-1.591, -0.215, 2.998); force (-0.4, -7.1, 0.8)
H12: at (-0.826, -1.812, 3.346); force (-2.1, 7.2, 1.3)
H13: at (0.251, -1.820, 1.145); force (-6.2, 5.6, 1.3)
H14: at (0.709, -0.376, 2.014); force (-9.7, -2.1, -2.4)
H15: at (-0.978, 0.952, 0.765); force (-2.5, 2.3, 1.1)
H16: at (-1.523, -0.503, -0.078); force (-2.1, 0.2, 1.0)
H17: at (2.016, 0.289, 0.456); force (10.2, -9.9, 6.8)
H18: at (2.204, 1.155, -0.965); force (-18.8, -12.1, 24.3)
H19: at (1.263, -0.930, -1.998); force (-19.9, 0.9, 20.8)
H20: at (-0.485, 2.110, -1.344); force (-9.4, 40.8, 25.0)
H21: at (-1.197, 0.774, -2.134); force (-6.5, -6.7, -3.6)

Bond to hydrogen, length, relaxed length, force on H away from its neighbour:
C1–H10 1.131 1.090 -25.9
C1–H11 1.095 1.091 -5.6
C1–H12 1.094 1.088 -4.2
C2–H13 1.101 1.089 -7.6
C2–H14 1.107 1.092 -9.6
C3–H15 1.088 1.091 3.2
C3–H16 1.091 1.093 1.2
N5–H17 0.995 1.010 15.1
N5–H18 1.048 1.014 -32.8
O6–H19 0.988 0.963 -28.6
C7–H20 1.035 1.088 48.3
C7–H21 1.077 1.089 9.4

C=CO[C@@H]([SiH3])/C=C/c1ccco1

Energy above the relaxed shape: 10.0 kcal/mol

C1: at (-0.067, 1.437, 2.762); force (27.3, -41.4, 2.5)
C2: at (0.548, 0.237, 2.887); force (-18.0, 12.5, 2.8)
O3: at (1.344, -0.396, 1.985); force (1.8, 1.5, 0.0)
C4: at (1.735, 0.359, 0.831); force (-19.2, 0.1, 5.6)
Si5: at (3.261, -0.481, 0.181); force (36.0, -13.7, 43.1)
C6: at (0.683, 0.419, -0.218); force (-49.0, -54.5, 13.0)
C7: at (-0.432, -0.391, -0.210); force (21.5, 8.8, 10.3)
C8: at (-1.443, -0.451, -1.250); force (33.3, 32.4, -1.6)
C9: at (-2.601, -1.121, -1.353); force (-20.0, 10.1, -43.4)
C10: at (-3.209, -0.705, -2.648); force (50.4, 6.8, 39.3)
C11: at (-2.322, 0.192, -3.175); force (2.5, -20.0, 42.1)
O12: at (-1.227, 0.392, -2.331); force (-34.1, -23.0, -7.4)
H13: at (0.017, 2.061, 1.913); force (1.1, 9.8, -15.2)
H14: at (-0.630, 1.762, 3.587); force (-14.7, 9.0, 18.4)
H15: at (0.391, -0.398, 3.768); force (3.9, 8.4, -10.1)
H16: at (1.946, 1.369, 1.146); force (8.9, 12.0, 3.8)
H17: at (3.752, 0.177, -0.990); force (4.0, 9.2, -18.4)
H18: at (4.377, -0.389, 1.290); force (-23.0, -1.1, -23.4)
H19: at (2.992, -1.906, -0.051); force (-2.7, -0.3, -2.9)
H20: at (0.859, 1.003, -1.073); force (6.3, 20.1, -20.7)
H21: at (-0.635, -1.059, 0.641); force (6.5, 10.0, -8.6)
H22: at (-2.964, -1.822, -0.642); force (-6.8, -7.6, 6.4)
H23: at (-4.127, -1.056, -3.027); force (-15.7, -3.2, -11.6)
H24: at (-2.312, 0.773, -4.042); force (-0.4, 14.1, -23.8)

Bond to hydrogen, length, relaxed length, force on H away from its neighbour:
C1–H13 1.057 1.078 18.1
C1–H14 1.050 1.078 25.1
C2–H15 1.097 1.081 -13.5
C4–H16 1.079 1.097 14.1
Si5–H17 1.430 1.476 20.7
Si5–H18 1.576 1.475 -32.8
Si5–H19 1.469 1.473 1.2
C6–H20 1.050 1.084 29.1
C7–H21 1.101 1.081 -13.9
C9–H22 1.062 1.077 11.6
C10–H23 1.053 1.075 18.9
C11–H24 1.044 1.074 27.6

N#C[C@@H]1C(=O)NC(=O)[C@H]1[N+](=O)[O-]

Energy above the relaxed shape: 59.5 kcal/mol

N1: at (-2.044, 2.510, 0.831); force (2.0, -1.4, -0.1)
C2: at (-1.222, 1.828, 0.391); force (-3.3, 2.6, 0.8)
C3: at (-0.197, 0.933, -0.128); force (-5.1, 5.2, -16.7)
C4: at (-0.546, 0.389, -1.522); force (-57.6, 75.3, -138.7)
O5: at (-1.081, 1.199, -2.733); force (76.3, -117.4, 171.1)
N6: at (-0.253, -0.964, -1.503); force (-13.5, 36.8, -22.7)
C7: at (0.161, -1.464, -0.287); force (3.8, -2.8, 14.3)
O8: at (0.529, -2.577, -0.053); force (-1.5, 2.7, -3.7)
C9: at (0.034, -0.313, 0.724); force (-1.2, -1.9, -2.2)
N10: at (1.299, -0.256, 1.524); force (2.7, 1.0, -0.4)
O11: at (2.265, 0.265, 0.989); force (-1.3, -0.4, -0.1)
O12: at (1.270, -0.769, 2.623); force (-1.0, -0.2, 0.1)
H13: at (0.748, 1.471, -0.233); force (0.4, 0.5, 0.1)
H14: at (-0.316, -1.539, -2.329); force (-0.5, -0.2, -1.4)
H15: at (-0.768, -0.525, 1.425); force (-0.2, 0.3, -0.3)

Bond to hydrogen, length, relaxed length, force on H away from its neighbour:
C3–H13 1.092 1.092 0.6
N6–H14 1.008 1.008 1.3
C9–H15 1.086 1.086 -0.1

COC#CCB(O)O

Energy above the relaxed shape: 5.9 kcal/mol

C1: at (-0.887, -1.273, -2.720); force (-2.3, -9.8, -35.9)
O2: at (-0.889, -1.930, -1.457); force (-1.1, -14.8, -7.4)
C3: at (-0.727, -1.152, -0.426); force (-4.7, -23.1, -41.7)
C4: at (-0.653, -0.465, 0.536); force (10.5, 48.1, 55.1)
C5: at (-0.419, 0.458, 1.689); force (32.4, -38.3, -19.7)
B6: at (1.032, 1.171, 1.647); force (-44.1, -34.5, -21.4)
O7: at (1.250, 2.069, 2.591); force (50.0, 40.0, 18.1)
O8: at (1.939, 0.861, 0.700); force (6.9, -7.5, -15.8)
H9: at (-1.041, -2.047, -3.544); force (4.9, 19.1, 32.9)
H10: at (-1.718, -0.557, -2.787); force (8.4, -2.2, 3.4)
H11: at (0.083, -0.785, -2.907); force (-10.0, -1.3, 4.6)
H12: at (-0.447, -0.157, 2.590); force (-2.5, 3.9, 3.6)
H13: at (-1.194, 1.166, 1.744); force (-22.6, 21.4, 4.5)
H14: at (2.159, 2.451, 2.472); force (-30.4, -9.6, 8.4)
H15: at (1.574, 0.221, 0.063); force (4.6, 8.5, 11.3)

Bond to hydrogen, length, relaxed length, force on H away from its neighbour:
C1–H9 1.141 1.084 -37.4
C1–H10 1.099 1.088 -8.0
C1–H11 1.102 1.089 -10.2
C5–H12 1.091 1.093 0.8
C5–H13 1.051 1.092 31.3
O7–H14 0.993 0.960 -32.5
O8–H15 0.974 0.961 -14.7

CCC/C=C/OS(C)(=O)=O

Energy above the relaxed shape: 146.6 kcal/mol

C1: at (-0.563, -2.985, 0.858); force (172.7, -65.7, 70.0)
C2: at (-1.759, -2.406, 0.383); force (32.3, 24.3, -22.5)
C3: at (-1.329, -0.956, -0.562); force (-18.0, -212.5, -63.2)
C4: at (-0.796, 0.032, 0.070); force (152.7, 139.1, 98.9)
C5: at (0.614, 0.295, -0.113); force (-154.6, -68.9, -34.5)
O6: at (0.989, 1.279, 0.618); force (115.9, 84.8, 24.5)
S7: at (2.194, 2.383, -0.110); force (-92.0, -108.7, -119.6)
C8: at (0.812, 3.462, -0.706); force (160.3, -46.0, -171.5)
O9: at (2.815, 3.013, 0.919); force (62.2, 47.3, 87.4)
O10: at (2.932, 1.603, -1.171); force (-58.5, 63.2, 70.8)
H11: at (-0.642, -3.799, 1.679); force (-11.2, 27.2, -24.4)
H12: at (0.179, -3.609, 0.111); force (-45.8, 43.4, 26.6)
H13: at (0.209, -2.220, 1.432); force (-43.4, -34.1, -36.4)
H14: at (-2.299, -2.124, 1.250); force (-26.8, 15.1, 8.0)
H15: at (-2.201, -3.201, -0.186); force (-25.4, 9.5, -17.9)
H16: at (-2.250, -1.142, -0.739); force (-161.8, 38.3, -34.2)
H17: at (-1.005, -1.400, -1.508); force (34.1, 9.9, 7.1)
H18: at (-1.237, 0.509, 1.002); force (7.0, -10.7, -34.8)
H19: at (1.086, -0.258, -0.943); force (15.3, 19.5, 17.2)
H20: at (1.422, 4.259, -1.398); force (-42.0, -41.8, 36.7)
H21: at (0.195, 2.814, -1.327); force (10.8, -3.3, -12.5)
H22: at (0.163, 3.871, -0.148); force (-83.9, 69.9, 124.2)

Bond to hydrogen, length, relaxed length, force on H away from its neighbour:
C1–H11 1.159 1.089 -35.6
C1–H12 1.224 1.091 -66.1
C1–H13 1.229 1.089 -65.5
C2–H14 1.060 1.093 24.2
C2–H15 1.073 1.091 12.9
C3–H16 0.956 1.093 154.7
C3–H17 1.094 1.093 -0.1
C4–H18 1.136 1.084 -35.8
C5–H19 1.103 1.080 -16.2
C8–H20 1.219 1.087 -69.2
C8–H21 1.089 1.085 3.0
C8–H22 0.949 1.085 160.6

O=C(O)CCC=C=CB(O)O

Energy above the relaxed shape: 37.2 kcal/mol

O1: at (1.847, 0.953, -0.906); force (2.0, 2.0, 4.7)
C2: at (1.778, 0.474, 0.201); force (0.8, -0.7, -5.1)
O3: at (1.881, -0.843, 0.430); force (1.1, 0.6, 1.8)
C4: at (1.460, 1.247, 1.447); force (-0.6, -0.3, -0.8)
C5: at (-0.011, 0.985, 1.824); force (0.5, -0.4, 2.1)
C6: at (-0.923, 1.232, 0.651); force (-2.4, -2.9, -2.4)
C7: at (-1.448, 0.255, -0.044); force (7.8, 2.0, -2.7)
C8: at (-1.889, -0.760, -0.748); force (-66.4, 17.2, 54.3)
B9: at (-1.256, -1.551, -1.766); force (210.2, 96.7, -57.4)
O10: at (-1.433, -2.621, -2.433); force (-48.7, -65.2, -18.6)
O11: at (0.206, -1.024, -2.247); force (-73.2, -28.8, 26.2)
H12: at (1.949, -1.279, -0.433); force (-2.8, 0.4, -2.2)
H13: at (1.623, 2.299, 1.231); force (-0.1, 0.1, 0.1)
H14: at (2.112, 0.935, 2.261); force (-0.6, 0.1, 0.2)
H15: at (-0.118, -0.046, 2.155); force (0.2, -0.2, 0.0)
H16: at (-0.277, 1.636, 2.657); force (-0.8, -0.1, -0.3)
H17: at (-1.072, 2.253, 0.318); force (-0.2, -0.7, -0.7)
H18: at (-2.877, -1.146, -0.505); force (-8.5, 7.3, 11.4)
H19: at (-2.284, -2.915, -2.112); force (-11.5, -24.9, -10.7)
H20: at (0.489, -0.170, -1.901); force (-6.9, -2.1, 0.0)

Bond to hydrogen, length, relaxed length, force on H away from its neighbour:
O3–H12 0.969 0.969 1.6
C4–H13 1.086 1.086 0.1
C4–H14 1.089 1.089 -0.2
C5–H15 1.088 1.088 0.2
C5–H16 1.090 1.090 -0.1
C6–H17 1.084 1.084 -0.4
C8–H18 1.088 1.088 7.7
O10–H19 0.956 0.956 14.3
O11–H20 0.964 0.964 -3.9